Computed enthalpies of homolysis (gas phase, 298.15 K, some bonds left out, ±2 kJ/mol)

N#Cc1ccc(-c2ccc([N+](=O)[O-])cc2)[nH]1:

| bond | radicals formed | enthalpy of homolysis (kJ/mol) |
| --- | --- | --- |
| C-N | N#Cc1ccc(-c2cc[c]cc2)[nH]1 + O=[N+][O-] | 307 |
| N-H | N#CC1=CC=C(c2ccc([N+](=O)[O-])cc2)[N]1 + [H] | 378 |
| C-H | N#Cc1ccc(-c2[c]cc([N+](=O)[O-])cc2)[nH]1 + [H] | 470 |
| C-H | N#Cc1ccc(-c2c[c]c([N+](=O)[O-])cc2)[nH]1 + [H] | 485 |
| C-H | N#Cc1c[c]c(-c2ccc([N+](=O)[O-])cc2)[nH]1 + [H] | 502 |
| C-H | N#Cc1[c]cc(-c2ccc([N+](=O)[O-])cc2)[nH]1 + [H] | 506 |
| C-C | N#Cc1cc[c][nH]1 + O=[N+]([O-])c1cc[c]cc1 | 530 |
| C-C | [C]#N + O=[N+]([O-])c1ccc(-c2cc[c][nH]2)cc1 | 588 |

CC(=O)OC(CCN)C1CCC1:

| bond | radicals formed | enthalpy of homolysis (kJ/mol) |
| --- | --- | --- |
| C-C | [CH2]C(OC(C)=O)C1CCC1 + [CH2]N | 352 |
| C-N | [CH2]CC(OC(C)=O)C1CCC1 + [NH2] | 363 |
| C-C | CC(=O)O[CH]C1CCC1 + [CH2]CN | 375 |
| C-O | CC([O])=O + NCC[CH]C1CCC1 | 382 |
| C-C | CC(=O)O[CH]CCN + [CH]1CCC1 | 382 |
| C-H | CC(=O)OC(C[CH]N)C1CCC1 + [H] | 385 |
| C-C | [CH3] + NCCC(O[C]=O)C1CCC1 | 389 |
| C-H | CC(=O)O[C](CCN)C1CCC1 + [H] | 411 |
| C-H | [CH2]C(=O)OC(CCN)C1CCC1 + [H] | 412 |
| C-H | CC(=O)OC(CCN)[C]1CCC1 + [H] | 415 |
| C-H | CC(=O)OC(CCN)C1C[CH]C1 + [H] | 416 |
| C-H | CC(=O)OC(CCN)C1[CH]CC1 + [H] | 419 |
| C-H | CC(=O)OC([CH]CN)C1CCC1 + [H] | 419 |
| C-O | C[C]=O + NCCC([O])C1CCC1 | 421 |
| N-H | CC(=O)OC(CC[NH])C1CCC1 + [H] | 422 |

O=C(CC(F)F)OO:

| bond | radicals formed | enthalpy of homolysis (kJ/mol) |
| --- | --- | --- |
| O-O | [O]C(=O)CC(F)F + [OH] | 196 |
| C-O | O=[C]CC(F)F + [O]O | 346 |
| C-C | [CH2]C(=O)OO + F[CH]F | 375 |
| O-H | [O]OC(=O)CC(F)F + [H] | 406 |
| C-H | O=C([CH]C(F)F)OO + [H] | 413 |
| C-H | O=C(C[C](F)F)OO + [H] | 432 |
| C-F | O=C(C[CH]F)OO + [F] | 506 |